Computed conformers (gas phase, atoms numbered as in the SMILES, hydrogens last, from a machine-learned potential, ±0.1 kcal/mol)

CC(C)c1ccc2cc(C(C)C)oc2c1:

conformer  shape                                 relative energy (kcal/mol)
1          C1-C2-C4-C5 65°; C8-C9-C10-C11 6°     0.00
2          C1-C2-C4-C5 124°; C8-C9-C10-C11 6°    0.05
3          C1-C2-C4-C5 129°; C8-C9-C10-C11 121°  0.10
4          C1-C2-C4-C5 118°; C8-C9-C10-C11 119°  0.33

C[Si](C)(C)[C@@H]1c2cnncc2C[C@@H]2CCCC[C@@H]21:

conformer  shape                                                      relative energy (kcal/mol)
1          C1-Si2-C5-C6 -80°; C12 on C13 axial; C5 on C18 equatorial  0.00
2          C1-Si2-C5-C6 59°; C12 on C13 axial; C5 on C18 equatorial   3.66
3          C1-Si2-C5-C6 81°                                           5.20
4          C1-Si2-C5-C6 -44°                                          5.22
5          C1-Si2-C5-C6 -64°                                          6.41

C[Si](C)(C)[C@@H]1c2cnncc2C[C@H]2CCCC[C@@H]21:

conformer  shape               relative energy (kcal/mol)
1          C1-Si2-C5-C6 77°    0.00
2          C1-Si2-C5-C6 -170°  0.04
3          C1-Si2-C5-C6 -43°   2.49
4          C1-Si2-C5-C6 64°    5.00

C[Si](C)(C)[C@@H]1c2cnncc2C[C@H]2CCCC[C@H]21:

conformer  shape                                                      relative energy (kcal/mol)
1          C1-Si2-C5-C6 42°; C12 on C13 axial; C5 on C18 equatorial   0.00
2          C1-Si2-C5-C6 -63°; C12 on C13 equatorial; C5 on C18 axial  0.05
3          C1-Si2-C5-C6 169°; C12 on C13 axial; C5 on C18 equatorial  0.05
4          C1-Si2-C5-C6 -173°                                         5.59

CO[C@@]1(C(=O)n2cnc(Br)c2)CCC[C@H](N(C(C)=O)P(C)C)C1:

conformer  shape                                                                                                                                                          relative energy (kcal/mol)
1          C1-O2-C3-C4 63°; O2-C3-C4-O5 -141°; C3-C4-N6-C7 0°; C14-C15-N16-C17 114°; C15-N16-C17-C18 -1°; O2 on C3 axial; C4 on C3 equatorial; N16 on C15 equatorial      0.00
2          C1-O2-C3-C4 -65°; O2-C3-C4-O5 141°; C3-C4-N6-C7 0°; C14-C15-N16-C17 101°; C15-N16-C17-C18 171°; O2 on C3 axial; C4 on C3 equatorial; N16 on C15 equatorial     3.12
3          C1-O2-C3-C4 -65°; O2-C3-C4-O5 140°; C3-C4-N6-C7 -175°; C14-C15-N16-C17 97°; C15-N16-C17-C18 176°; O2 on C3 axial; C4 on C3 equatorial; N16 on C15 equatorial   3.29
4          C1-O2-C3-C4 -65°; O2-C3-C4-O5 139°; C3-C4-N6-C7 2°; C14-C15-N16-C17 -60°; C15-N16-C17-C18 175°; O2 on C3 axial; C4 on C3 equatorial; N16 on C15 equatorial     3.76
5          C1-O2-C3-C4 -64°; O2-C3-C4-O5 138°; C3-C4-N6-C7 -173°; C14-C15-N16-C17 -66°; C15-N16-C17-C18 179°; O2 on C3 axial; C4 on C3 equatorial; N16 on C15 equatorial  3.84

O=C(c1ccncn1)C1CCCCC1:

conformer  shape                                                    relative energy (kcal/mol)
1          O1-C2-C3-C4 -3°; O1-C2-C9-C10 101°; C2 on C9 equatorial  0.00
2          O1-C2-C3-C4 -11°; O1-C2-C9-C10 112°; C2 on C9 axial      1.37
3          O1-C2-C3-C4 0°; O1-C2-C9-C10 -116°; C2 on C9 equatorial  2.29
4          O1-C2-C3-C4 2°; O1-C2-C9-C10 -98°                        5.78